Electron affinities of radicals, computed (gas phase, 298.15 K, from a machine-learned potential, ±3 kJ/mol)

radical: anion; electron affinity (kJ/mol)
[NH]Cc1cccc(Br)c1: [NH-]Cc1cccc(Br)c1; 116.6
CN([CH]C#N)C(=O)CC1CC1: CN([CH-]C#N)C(=O)CC1CC1; 176.9
CN(CC#N)C(=O)[CH]C1CC1: CN(CC#N)C(=O)[CH-]C1CC1; 177.8
[CH2]C(=O)OCC=Cc1cccc(CC)c1: [CH2-]C(=O)OCC=Cc1cccc(CC)c1; 181.4
[CH2]C(=O)OC(C)(C)COC(C)=O: [CH2-]C(=O)OC(C)(C)COC(C)=O; 187.7
O=C(O)[CH]OC(=O)NCCc1ccccc1: O=C(O)[CH-]OC(=O)NCCc1ccccc1; 189.1
[CH2]C(=O)OCC(C)(C)OC(C)=O: [CH2-]C(=O)OCC(C)(C)OC(C)=O; 194.4
NCC1CC(C[O])CO1: NCC1CC(C[O-])CO1; 197.6
[CH2]C(=O)Nc1ccc2nc(C#N)[nH]c2c1: [CH2-]C(=O)Nc1ccc2nc(C#N)[nH]c2c1; 214.1
CP(C)C1=CC=C[N]1: CP(C)c1ccc[n-]1; 217.5
O=C1OC(C(F)(F)F)C[C]1Br: O=C1OC(C(F)(F)F)C[C-]1Br; 238.1
CC(=O)[N]c1ccc2nc(C#N)[nH]c2c1: CC(=O)[N-]c1ccc2nc(C#N)[nH]c2c1; 301.8
O=C([N]c1ncco1)NC1Cc2nnc(Sc3cc[nH]n3)nc2C1: O=C([N-]c1ncco1)NC1Cc2nnc(Sc3cc[nH]n3)nc2C1; 315.7
O=C(Nc1ncco1)NC1Cc2nnc(SC3=N[N]C=C3)nc2C1: O=C(Nc1ncco1)NC1Cc2nnc(Sc3cc[n-]n3)nc2C1; 322.9
O=C([N]C1Cc2nnc(Sc3cc[nH]n3)nc2C1)Nc1ncco1: O=C([N-]C1Cc2nnc(Sc3cc[nH]n3)nc2C1)Nc1ncco1; 338.5
O=C(O)COC(=O)[N]CCc1ccccc1: O=C(O)COC(=O)[N-]CCc1ccccc1; 348.9
CC(=O)Nc1ccc2c(c1)[N]C(C#N)=N2: CC(=O)Nc1ccc2nc(C#N)[n-]c2c1; 359.8
[O]C(=O)COC(=O)NCCc1ccccc1: O=C([O-])COC(=O)NCCc1ccccc1; 386.6
CC(C)(C([O])=O)c1nnno1: CC(C)(C(=O)[O-])c1nnno1; 406.8